**Calculated conformers (isolated molecules, atoms numbered as in the SMILES, hydrogens last, from a machine-learned potential, ±0.1 kcal/mol)**

CC(=O)Oc1ncc(C(N)=O)cn1

| conformer | shape | energy above the lowest (kcal/mol) |
| --- | --- | --- |
| 1 | C1-C2-O4-C5 -180°; C2-O4-C5-N6 88°; C7-C8-C9-N10 -20°; C8-C9-N10-H18 -21° | 0.00 |
| 2 | C1-C2-O4-C5 40°; C2-O4-C5-N6 29°; C7-C8-C9-N10 164°; C8-C9-N10-H18 -174° | 3.25 |
| 3 | C1-C2-O4-C5 -42°; C2-O4-C5-N6 154°; C7-C8-C9-N10 163°; C8-C9-N10-H18 -22° | 3.50 |

CC(=O)Oc1ncc(C2CC2)cn1

| conformer | shape | energy above the lowest (kcal/mol) |
| --- | --- | --- |
| 1 | C1-C2-O4-C5 -179°; C2-O4-C5-N6 -91°; C7-C8-C9-C10 34° | 0.00 |
| 2 | C1-C2-O4-C5 180°; C2-O4-C5-N6 91°; C7-C8-C9-C10 -126° | 0.49 |
| 3 | C1-C2-O4-C5 179°; C2-O4-C5-N6 -90°; C7-C8-C9-C10 -95° | 0.76 |
| 4 | C1-C2-O4-C5 29°; C2-O4-C5-N6 42°; C7-C8-C9-C10 55° | 4.06 |
| 5 | C1-C2-O4-C5 30°; C2-O4-C5-N6 -141°; C7-C8-C9-C10 128° | 4.09 |